Geometry and vibrations of CC(C)(B(O)O)c1ncoc1CO[C@]12CCCC[C@@H]1CC2, C15H24BNO4 (computed, gas phase, Å, at the energy minimum):

45
CC(C)(B(O)O)c1ncoc1CO[C@]12CCCC[C@@H]1CC2
C 1.808 -3.034 2.772
C 1.200 -1.934 1.898
C 1.933 -0.613 2.197
B -0.342 -1.689 2.236
O -0.841 -2.183 3.404
O -1.170 -0.952 1.447
C 1.313 -2.313 0.449
N 1.259 -3.656 0.063
C 1.294 -3.629 -1.224
O 1.360 -2.402 -1.765
C 1.378 -1.554 -0.678
C 1.297 -0.112 -0.994
O -0.079 0.271 -0.955
C -0.342 1.522 -1.624
C 0.256 2.667 -0.837
C -0.453 2.676 0.531
C -1.991 2.680 0.451
C -2.589 1.570 -0.435
C -1.856 1.676 -1.749
C -1.803 0.776 -3.000
C -0.325 1.250 -3.150
H 2.870 -3.152 2.548
H 1.699 -2.771 3.822
H 1.320 -3.990 2.604
H 1.938 -0.438 3.273
H 1.458 0.250 1.732
H 2.969 -0.664 1.857
H -1.764 -1.943 3.514
H -0.785 -0.617 0.624
H 1.287 -4.463 -1.903
H 1.877 0.472 -0.280
H 1.709 0.059 -1.990
H 0.060 3.598 -1.375
H 1.338 2.592 -0.708
H -0.129 3.547 1.102
H -0.136 1.797 1.094
H -2.392 2.609 1.463
H -2.317 3.645 0.050
H -3.663 1.729 -0.551
H -2.452 0.592 0.022
H -2.001 2.696 -2.123
H -2.491 1.001 -3.811
H -1.847 -0.282 -2.755
H -0.260 2.178 -3.717
H 0.403 0.538 -3.530

Frequencies (harmonic, cm-1): 11, 38, 48, 70, 78, 95, 117, 153, 177, 195, 207, 228, 241, 252, 260, 284, 304, 325, 328, 342, 361, 378, 405, 415, 453, 466, 489, 497, 522, 556, 572, 601, 640, 660, 684, 716, 734, 750, 770, 778, 807, 822, 836, 860, 894, 906, 920, 933, 940, 950, 953, 965, 970, 991, 1017, 1027, 1031, 1048, 1075, 1085, 1095, 1108, 1119, 1135, 1143, 1166, 1170, 1174, 1185, 1193, 1211, 1214, 1217, 1244, 1266, 1269, 1283, 1290, 1298, 1317, 1330, 1352, 1357, 1367, 1370, 1375, 1383, 1398, 1417, 1424, 1430, 1431, 1478, 1488, 1491, 1492, 1495, 1502, 1502, 1508, 1514, 1515, 1533, 1558, 1652, 3008, 3016, 3025, 3035, 3037, 3045, 3054, 3056, 3070, 3078, 3079, 3084, 3092, 3100, 3104, 3113, 3115, 3122, 3128, 3147, 3148, 3277, 3669, 3849
Zero-point energy: 1018 kJ/mol
Entropy at 298.15 K (vibrations below 60 cm^-1 counted as 60): 598.1 J/(mol K)
Rotational constants (GHz): 0.478, 0.244, 0.197